Conformers (computed, gas phase, atoms numbered as in the SMILES, hydrogens last, ±0.1 kcal/mol)

C[C@H](O)O[C@H](c1ncno1)N1CC[C@H]1SC1CCCCC1:

{"conformer": "1", "shape": "C1-C2-O3-H26 177°; C1-C2-O4-C5 -164°; C2-O4-C5-C6 71°; O4-C5-C6-N7 -37°; O4-C5-N11-C12 -76°; S15 on C16 equatorial; hydrogen bond O3-H···N11 2.09 Å", "energy_above_the_lowest_kcal_per_mol": 0.00}
{"conformer": "2", "shape": "C1-C2-O3-H26 166°; C1-C2-O4-C5 -163°; C2-O4-C5-C6 -88°; O4-C5-C6-N7 -82°; O4-C5-N11-C12 50°; S15 on C16 axial", "energy_above_the_lowest_kcal_per_mol": 1.04}
{"conformer": "3", "shape": "C1-C2-O3-H26 -50°; C1-C2-O4-C5 -170°; C2-O4-C5-C6 -166°; O4-C5-C6-N7 -56°; O4-C5-N11-C12 177°; S15 on C16 equatorial", "energy_above_the_lowest_kcal_per_mol": 1.25}
{"conformer": "4", "shape": "C1-C2-O3-H26 -175°; C1-C2-O4-C5 75°; C2-O4-C5-C6 -148°; O4-C5-C6-N7 -69°; O4-C5-N11-C12 165°; S15 on C16 equatorial", "energy_above_the_lowest_kcal_per_mol": 3.18}
{"conformer": "5", "shape": "C1-C2-O3-H26 169°; C1-C2-O4-C5 51°; C2-O4-C5-C6 -116°; O4-C5-C6-N7 -87°; O4-C5-N11-C12 41°; S15 on C16 equatorial", "energy_above_the_lowest_kcal_per_mol": 3.87}

C[C@H](O)O[C@H](c1ncno1)N1CC[C@@H]1SC1CCCCC1:

{"conformer": "1", "shape": "C1-C2-O3-H26 -73°; C1-C2-O4-C5 179°; C2-O4-C5-C6 -94°; O4-C5-C6-N7 8°; O4-C5-N11-C12 -63°; S15 on C16 axial; hydrogen bond O3-H···N7 2.19 Å", "energy_above_the_lowest_kcal_per_mol": 0.00}
{"conformer": "2", "shape": "C1-C2-O3-H26 -55°; C1-C2-O4-C5 -175°; C2-O4-C5-C6 -86°; O4-C5-C6-N7 159°; O4-C5-N11-C12 76°; S15 on C16 axial", "energy_above_the_lowest_kcal_per_mol": 2.96}
{"conformer": "3", "shape": "C1-C2-O3-H26 175°; C1-C2-O4-C5 55°; C2-O4-C5-C6 47°; O4-C5-C6-N7 84°; O4-C5-N11-C12 -173°; S15 on C16 axial", "energy_above_the_lowest_kcal_per_mol": 5.61}
{"conformer": "4", "shape": "C1-C2-O3-H26 -51°; C1-C2-O4-C5 -168°; C2-O4-C5-C6 -162°; O4-C5-C6-N7 -53°; O4-C5-N11-C12 70°", "energy_above_the_lowest_kcal_per_mol": 8.01}